A distorted molecule: computed positions (Å) and forces (kcal/mol/Å, ±0.2); atoms in the order of the SMILES, hydrogens last

# CC(=O)O/C(CC(C)(C)C)=N\O

Energy above the relaxed shape: 161.4 kcal/mol

atom	x (Å)	y (Å)	z (Å)	Fx (kcal/mol/Å)	Fy (kcal/mol/Å)	Fz (kcal/mol/Å)
C1	1.262	-2.683	-2.026	4.0	-83.2	-209.5
C2	0.691	-1.928	-0.980	54.6	27.5	69.6
O3	-0.011	-2.315	-0.131	-88.0	-57.2	45.2
O4	1.277	-0.770	-0.759	43.8	73.2	-23.5
C5	1.393	-0.047	0.565	-7.5	-136.1	-50.3
C6	0.720	1.271	0.451	-0.8	-45.7	20.2
C7	-0.800	1.431	0.331	-10.1	-196.5	-2.2
C8	-1.188	2.745	0.547	-73.6	79.5	-182.8
C9	-1.476	0.723	-1.072	164.5	91.9	28.8
C10	-1.531	0.418	1.590	84.1	-25.5	-50.7
N11	2.002	-0.765	1.463	-60.4	162.9	31.6
O12	2.372	-1.971	1.287	33.7	-105.5	20.4
H13	2.411	-3.034	-2.187	-64.8	24.5	33.7
H14	0.488	-3.735	-2.458	55.9	73.8	45.0
H15	1.148	-2.028	-3.084	6.8	-31.1	61.9
H16	1.161	1.687	-0.380	24.4	29.6	-45.8
H17	1.191	1.660	1.290	0.9	48.5	44.4
H18	-0.946	3.007	1.429	43.4	60.5	141.3
H19	-0.821	3.521	-0.334	-8.9	-40.3	53.1
H20	-2.283	2.837	0.434	6.2	-0.3	6.1
H21	-1.280	-0.260	-1.135	-4.5	-79.9	10.1
H22	-2.377	1.101	-1.023	-110.8	27.1	-8.1
H23	-0.857	1.127	-1.927	-22.8	2.9	14.5
H24	-1.004	0.714	2.550	-28.1	-4.9	-20.4
H25	-2.604	0.630	1.465	10.8	-13.1	14.4
H26	-1.104	-0.820	1.351	-41.7	88.9	14.2
H27	2.590	-2.338	2.229	-11.1	28.5	-61.1